Bond lengths and angles, computed (gas phase, atoms numbered as in the SMILES, hydrogens last):

C=C[C@@H](CC(C)=O)C[C@H](C=C)COC:

bond	length (Å)
C1=C2	1.332
C2-C3	1.500
C3-C4	1.525
C4-C5	1.515
C5-C6	1.508
C5=O7	1.212
C3-C8	1.534
C8-C9	1.533
C9-C10	1.501
C10=C11	1.332
C9-C12	1.526
C12-O13	1.413
O13-C14	1.409

angle	value (degrees)
C1-C2-C3	124.4
C2-C3-C4	110.3
C2-C3-C8	110.6
C4-C3-C8	110.0
C3-C4-C5	114.0
C4-C5-C6	116.0
C4-C5-O7	122.3
C6-C5-O7	121.6
C3-C8-C9	115.4
C8-C9-C10	109.0
C8-C9-C12	112.5
C10-C9-C12	108.9
C9-C10-C11	124.7
C9-C12-O13	110.1

C/N=C(\CCC(=O)O)c1ccc(F)cc1:

bond	length (Å)
C1-N2	1.454
N2=C3	1.278
C3-C4	1.511
C4-C5	1.525
C5-C6	1.503
C6=O7	1.203
C6-O8	1.348
C3-C9	1.490
C9:C10	1.400
C10:C11	1.385
C11:C12	1.386
C12-F13	1.342
C12:C14	1.380
C14:C15	1.392
C15:C9	1.396

angle	value (degrees)
C1-N2-C3	119.3
N2-C3-C4	124.5
N2-C3-C9	117.4
C4-C3-C9	118.1
C3-C4-C5	110.6
C4-C5-C6	112.2
C5-C6-O7	125.7
C5-C6-O8	111.5
O7-C6-O8	122.8
C3-C9-C10	119.4
C3-C9-C15	122.2
C10-C9-C15	118.4
C9-C10-C11	121.1
C10-C11-C12	118.6

CS(=O)(=O)/C(O)=C/C(=O)CCC#N:

bond	length (Å)
C1-S2	1.760
S2=O3	1.428
S2=O4	1.430
S2-C5	1.792
C5-O6	1.322
C5=C7	1.350
C7-C8	1.455
C8=O9	1.233
C8-C10	1.506
C10-C11	1.524
C11-C12	1.462
C12#N13	1.156

angle	value (degrees)
C1-S2-O3	108.8
C1-S2-O4	109.4
C1-S2-C5	102.0
O3-S2-O4	121.0
O3-S2-C5	107.3
O4-S2-C5	106.7
S2-C5-O6	113.4
S2-C5-C7	120.3
O6-C5-C7	126.3
C5-C7-C8	119.0
C7-C8-O9	121.5
C7-C8-C10	117.7
O9-C8-C10	120.8
C8-C10-C11	111.9

NS(=O)(=O)[C@H]1OCN[C@H]2CCN[C@@H]12:

bond	length (Å)
N1-S2	1.627
S2=O3	1.424
S2=O4	1.429
S2-C5	1.805
C5-O6	1.404
O6-C7	1.430
C7-N8	1.429
N8-C9	1.462
C9-C10	1.521
C10-C11	1.530
C11-N12	1.478
N12-C13	1.475
C13-C5	1.527
C13-C9	1.538

angle	value (degrees)
N1-S2-O3	107.5
N1-S2-O4	108.0
N1-S2-C5	105.0
O3-S2-O4	121.4
O3-S2-C5	108.5
O4-S2-C5	105.2
S2-C5-O6	106.7
S2-C5-C13	111.3
O6-C5-C13	113.6
C5-O6-C7	110.5
O6-C7-N8	113.3
C7-N8-C9	111.9
N8-C9-C10	110.6
N8-C9-C13	113.1

C[S@](=O)COC(=O)OC[S@](C)=O:

bond	length (Å)
C1-S2	1.798
S2=O3	1.477
S2-C4	1.822
C4-O5	1.419
O5-C6	1.337
C6=O7	1.199
C6-O8	1.338
O8-C9	1.420
C9-S10	1.824
S10-C11	1.793
S10=O12	1.481

angle	value (degrees)
C1-S2-O3	107.3
C1-S2-C4	93.4
O3-S2-C4	106.4
S2-C4-O5	109.5
C4-O5-C6	114.1
O5-C6-O7	126.3
O5-C6-O8	107.1
O7-C6-O8	126.6
C6-O8-C9	115.1
O8-C9-S10	111.1
C9-S10-C11	95.5
C9-S10-O12	104.1
C11-S10-O12	107.3

C[S@@](=O)COC(=O)OC[S@](C)=O:

bond	length (Å)
C1-S2	1.793
S2=O3	1.484
S2-C4	1.826
C4-O5	1.410
O5-C6	1.348
C6=O7	1.196
C6-O8	1.333
O8-C9	1.422
C9-S10	1.824
S10-C11	1.789
S10=O12	1.483

angle	value (degrees)
C1-S2-O3	106.0
C1-S2-C4	96.2
O3-S2-C4	105.1
S2-C4-O5	108.7
C4-O5-C6	114.6
O5-C6-O7	126.2
O5-C6-O8	106.5
O7-C6-O8	127.3
C6-O8-C9	116.0
O8-C9-S10	111.2
C9-S10-C11	97.3
C9-S10-O12	103.1
C11-S10-O12	107.5